**Calculated geometry and vibrations (gas phase, Å, at the energy minimum)**

**C[S@](=O)/C=C(/O)CBr, C4H7BrO2S**

Harmonic vibrations (cm^-1): 29, 60, 135, 183, 207, 233, 283, 307, 382, 404, 439, 502, 539, 692, 702, 760, 811, 908, 924, 956, 978, 1109, 1147, 1207, 1261, 1287, 1332, 1379, 1454, 1470, 1478, 1710, 3046, 3103, 3155, 3162, 3175, 3203, 3760
Zero-point energy: 68.4 kcal/mol
Entropy at 298.15 K (vibrations below 60 cm^-1 counted as 60): 415.1 J/(mol K)
Rotational constants (GHz): 2.129, 0.559, 0.499

15
C[S@](=O)/C=C(/O)CBr C4H7BrO2S
H 1.032 -1.409 -1.652
C -0.009 1.050 0.708
H 1.461 -0.301 1.319
S -0.227 -1.713 0.339
H 0.746 -3.133 -1.262
H -1.789 0.544 -0.372
O 0.681 2.079 1.270
C -1.323 1.397 0.104
C 0.515 -0.178 0.806
H 1.998 -2.222 -0.375
Br -1.065 2.768 -1.272
C 1.029 -2.161 -0.866
H 0.400 2.898 0.846
H -1.976 1.859 0.838
O -1.472 -1.478 -0.432

**N[C@](O)(CC1CCC1)C1CC1, C9H17NO**

Harmonic vibrations (cm^-1): 50, 89, 96, 151, 167, 237, 260, 278, 304, 328, 344, 369, 428, 452, 534, 594, 648, 717, 781, 795, 797, 836, 863, 884, 906, 927, 943, 954, 963, 994, 1000, 1038, 1053, 1069, 1084, 1099, 1132, 1140, 1144, 1191, 1204, 1209, 1230, 1238, 1260, 1265, 1275, 1280, 1293, 1320, 1334, 1380, 1415, 1435, 1463, 1477, 1484, 1492, 1515, 1519, 1660, 3018, 3037, 3052, 3060, 3070, 3079, 3095, 3116, 3133, 3144, 3150, 3169, 3230, 3246, 3498, 3585, 3829
Zero-point energy: 158.5 kcal/mol
Entropy at 298.15 K (vibrations below 60 cm^-1 counted as 60): 437.2 J/(mol K)
Rotational constants (GHz): 1.910, 0.700, 0.624

28
N[C@](O)(CC1CCC1)C1CC1 C9H17NO
C -0.318 -0.084 -2.107
H -1.576 -0.360 3.037
H 2.300 -1.750 -1.954
H 0.701 -2.519 -2.016
C 0.461 2.126 1.083
H -0.720 -1.985 0.000
H 1.187 0.373 2.204
H 0.316 -1.091 -4.032
H -1.250 -0.651 -2.142
C 0.015 -1.224 0.282
C 0.297 0.798 1.760
H -1.853 -1.652 2.079
H 1.326 0.166 -0.711
C -0.667 -0.251 1.244
H 1.440 0.121 -3.390
C 1.229 -1.565 -2.011
H 1.451 2.554 1.052
C -0.239 2.039 2.411
C 0.702 -0.635 -3.124
N -1.143 -0.996 2.379
H 0.806 -1.732 0.837
H -1.311 2.172 2.395
C 0.602 -0.609 -0.971
O -1.794 0.368 0.607
H -0.542 0.983 -2.145
H -1.533 0.644 -0.275
H -0.156 2.342 0.223
H 0.269 2.416 3.285